Reaction enthalpies from bond strengths, calculated (isolated molecules, 298.15 K, bond dissociation enthalpies in kJ/mol, from a machine-learned potential, ±2 kJ/mol)

CC(=O)C1COC(C(C)(C)C)C1 + O (water) -> CC(C)(C)O (tert-butanol) + CC(=O)C1CCOC1; broken C-C in CC(=O)C1COC(C(C)(C)C)C1 348.8, O-H in O (water) 496.4; formed C-O in CC(C)(C)O (tert-butanol) 402.1, C-H in CC(=O)C1CCOC1 393.8; ΔH 845.2 - 795.9 = 49.3 kJ/mol